**Reaction energies, calculated (gas phase, 298.15 K, ±2 to 4 kJ/mol)**

reaction	type	ΔH (kJ/mol)
COC1C(=O)OCC1c1ccc(N)cc1 + chlorine, ClCl → COC1(Cl)C(=O)OCC1c1ccc(N)cc1 + hydrogen chloride, Cl	chlorination of a saturated carbon	-129.8
CC(=O)Nc1cc(O)ncn1 + nitric acid, O[N+](=O)[O-] → CC(=O)Nc1ncnc(O)c1[N+](=O)[O-] + water, O	nitration of the aromatic ring with nitric acid	-90.2
COCC(=O)N(C)CCN + chlorine, ClCl → COC(Cl)C(=O)N(C)CCN + hydrogen chloride, Cl	chlorination of a saturated carbon	-133.8
O=CN1CC1 + hydrogen peroxide, OO → O=C(O)N1CC1 + water, O	oxidation of the C(=O)-H group with hydrogen peroxide	-339.2
CS(=O)(=O)CC=CC(=O)CC(=O)O + water, O → CS(=O)(=O)CC=CC(O)(O)CC(=O)O	hydration of the carbonyl group	-24.9
N#Cc1ccc(CC(=O)OCS)cc1 + water, O → N#Cc1ccc(CC(=O)O)cc1 + OCS	hydrolysis of the C(=O)-O bond	15.4
C=Cc1cnc(CC)cn1 + hydrogen bromide, Br → CCc1cnc(C(C)Br)cn1	addition of hydrogen bromide to the C=C bond	-65.7
C=CCCN=C=O + 1,3-butadiene, C=CC=C → O=C=NCCC1CC=CCC1	Diels-Alder reaction with 1,3-butadiene	-162.1
CC(C)(C)c1cc(C#N)nc(C(F)(F)F)n1 + nitric acid, O[N+](=O)[O-] → CC(C)(C)c1nc(C(F)(F)F)nc(C#N)c1[N+](=O)[O-] + water, O	nitration of the aromatic ring with nitric acid	-61.9
CNC1COCN1 + chlorine, ClCl → CNC1(Cl)COCN1 + hydrogen chloride, Cl	chlorination of a saturated carbon	-142.4